Bond dissociation enthalpies of CC#CNC(=O)NOC, calculated (isolated molecules, 298.15 K, ±0.5 kcal/mol)

bond: radicals formed | bond dissociation enthalpy (kcal/mol)
- C-O: CC#CNC(=O)N[O] + methyl radical ([CH3]) | 54.4
- N-O: CC#CNC([NH])=O + methoxy radical (C[O]) | 58.7
- C-N: CC#C[NH] + CON[C]=O | 76.6
- C-N: CC#CN[C]=O + CO[NH] | 76.9
- N-H: CC#CNC(=O)[N]OC + hydrogen atom ([H]) | 86.0
- N-H: CC#C[N]C(=O)NOC + hydrogen atom ([H]) | 90.1
- C-H: [CH2]C#CNC(=O)NOC + hydrogen atom ([H]) | 90.5
- C-H: [CH2]ONC(=O)NC#CC + hydrogen atom ([H]) | 98.5
- C-C: methyl radical ([CH3]) + [C]#CNC(=O)NOC | 113.8
- C-N: [C]#CC + CONC([NH])=O | 123.0